Enthalpies of isomers (computed, isolated molecules, 298.15 K)

C10H16O2S (±1 kJ/mol):

{"isomer": "C=CC[C@@H]1C=CCC[C@H]1S(C)(=O)=O", "enthalpy_above_the_lowest_of_these_kj_per_mol": 0.0}
{"isomer": "C=CC[C@@H]1C=CCC[C@@H]1S(C)(=O)=O", "enthalpy_above_the_lowest_of_these_kj_per_mol": 8.2}

C11H16O3Si (±3 kJ/mol):

{"isomer": "C[Si](C)(C)[C@@H]1C(=O)OC[C@H]1c1ccco1", "enthalpy_above_the_lowest_of_these_kj_per_mol": 0.0}
{"isomer": "C[Si](C)(C)/C(O)=C/C(=O)Cc1ccco1", "enthalpy_above_the_lowest_of_these_kj_per_mol": 59.0}